## Pyramid cut from lithium fluoride, Li18F18, heated, 1.5 ps at each temperature, computed

temperature (K),bonds left from before heating,pieces,outcome
300,98%,1,bends but holds
700,84%,1,rearranges
1100,57%,1,loses its order
1600,35%,1,loses its order
2200,28%,1,loses its order